## Computed electron affinities of radicals (gas phase, 298.15 K, from a machine-learned potential, ±0.5 kcal/mol)

radical: anion, electron affinity (kcal/mol)
CS[CH]C(=O)c1cccc(Cc2ccccc2)c1: CS[CH-]C(=O)c1cccc(Cc2ccccc2)c1, 47.4
CC(C)C1C[C](Br)C(=O)O1: CC(C)C1C[C-](Br)C(=O)O1, 47.8
CN(C)[C](O)C(=O)OCBr: CN(C)[C-](O)C(=O)OCBr, 37.0
CN(C)C([O])C(=O)OCBr: CN(C)C([O-])C(=O)OCBr, 68.0
CC[C]1CNC1=O: CC[C-]1CNC1=O, 35.4
CCC1C[N]C1=O: CCC1C[N-]C1=O, 62.9